Conformers (computed, isolated molecules, atoms numbered as in the SMILES, hydrogens last, ±0.004 eV)

**O=C(O)C/C=C\C(=O)CC(=O)O**

conformer: shape | ΔE (eV)
1: O1-C2-O3-H13 0°; O1-C2-C4-C5 -3°; C2-C4-C5-C6 -176°; C5-C6-C7-O8 -4°; C6-C7-C9-C10 -166°; hydrogen bond O12-H···O8 1.73 Å | 0.000
2: O1-C2-O3-H13 -180°; O1-C2-C4-C5 103°; C2-C4-C5-C6 94°; C5-C6-C7-O8 -27°; C6-C7-C9-C10 69°; hydrogen bond O3-H···O8 1.79 Å | 0.029
3: O1-C2-O3-H13 0°; O1-C2-C4-C5 -2°; C2-C4-C5-C6 -175°; C5-C6-C7-O8 -5°; C6-C7-C9-C10 66° | 0.029
4: O1-C2-O3-H13 0°; O1-C2-C4-C5 4°; C2-C4-C5-C6 178°; C5-C6-C7-O8 1°; C6-C7-C9-C10 66° | 0.030
5: O1-C2-O3-H13 0°; O1-C2-C4-C5 10°; C2-C4-C5-C6 64°; C5-C6-C7-O8 9°; C6-C7-C9-C10 -166°; hydrogen bond O12-H···O8 1.73 Å | 0.042

**CO[C@@H]1C[C@@H](C(=O)c2snnc2S(=O)(=O)NC(=O)O)S[C@@H](NN)N1**

1: C1-O2-C3-C4 -171°; C4-C5-C6-O7 112°; C5-C6-C8-S9 -49°; N11-C12-S13-O14 2°; C12-S13-N16-C17 58°; O2 on C3 axial; C6 on C5 equatorial; N22 on C21 equatorial | 0.000
2: C1-O2-C3-C4 -169°; C4-C5-C6-O7 7°; C5-C6-C8-S9 35°; N11-C12-S13-O14 -135°; C12-S13-N16-C17 -59°; O2 on C3 axial; C6 on C5 equatorial; N22 on C21 equatorial | 0.048
3: C1-O2-C3-C4 -166°; C4-C5-C6-O7 8°; C5-C6-C8-S9 -47°; N11-C12-S13-O14 40°; C12-S13-N16-C17 -63°; hydrogen bond N16-H···O7 2.16 Å; hydrogen bond O19-H···O14 1.84 Å | 0.084
4: C1-O2-C3-C4 -170°; C4-C5-C6-O7 -130°; C5-C6-C8-S9 94°; N11-C12-S13-O14 161°; C12-S13-N16-C17 54°; O2 on C3 axial; C6 on C5 equatorial; N22 on C21 equatorial | 0.103

**CO[C@@H]1C[C@@H](C(=O)c2snnc2S(=O)(=O)NC(=O)O)S[C@H](NN)N1**

1: C1-O2-C3-C4 -165°; C4-C5-C6-O7 1°; C5-C6-C8-S9 70°; N11-C12-S13-O14 31°; C12-S13-N16-C17 82°; O2 on C3 equatorial; C6 on C5 axial; N22 on C21 equatorial; hydrogen bond O19-H···O14 1.86 Å | 0.000
2: C1-O2-C3-C4 -167°; C4-C5-C6-O7 -2°; C5-C6-C8-S9 72°; N11-C12-S13-O14 43°; C12-S13-N16-C17 75°; O2 on C3 equatorial; C6 on C5 axial; N22 on C21 equatorial | 0.015
3: C1-O2-C3-C4 -167°; C4-C5-C6-O7 9°; C5-C6-C8-S9 34°; N11-C12-S13-O14 -134°; C12-S13-N16-C17 -58°; hydrogen bond N16-H···O7 2.30 Å | 0.311
4: C1-O2-C3-C4 -167°; C4-C5-C6-O7 21°; C5-C6-C8-S9 -159°; N11-C12-S13-O14 114°; C12-S13-N16-C17 65°; O2 on C3 equatorial; C6 on C5 axial; N22 on C21 equatorial | 0.328
5: C1-O2-C3-C4 -169°; C4-C5-C6-O7 92°; C5-C6-C8-S9 55°; N11-C12-S13-O14 82°; C12-S13-N16-C17 80°; O2 on C3 equatorial; C6 on C5 axial; N22 on C21 equatorial; hydrogen bond O19-H···O14 1.82 Å | 0.449

**CO[C@@H]1C[C@H](C(=O)c2snnc2S(=O)(=O)NC(=O)O)S[C@H](NN)N1**

1: C1-O2-C3-C4 -169°; C4-C5-C6-O7 123°; C5-C6-C8-S9 -48°; N11-C12-S13-O14 139°; C12-S13-N16-C17 82°; O2 on C3 equatorial; C6 on C5 equatorial; N22 on C21 equatorial; hydrogen bond N16-H···O7 2.21 Å; hydrogen bond O19-H···O15 1.80 Å | 0.000
2: C1-O2-C3-C4 -169°; C4-C5-C6-O7 -29°; C5-C6-C8-S9 134°; N11-C12-S13-O14 -15°; C12-S13-N16-C17 66°; hydrogen bond N24-H···O7 2.11 Å | 0.061
3: C1-O2-C3-C4 -167°; C4-C5-C6-O7 127°; C5-C6-C8-S9 -56°; N11-C12-S13-O14 142°; C12-S13-N16-C17 65°; O2 on C3 equatorial; C6 on C5 equatorial; N22 on C21 equatorial | 0.122
4: C1-O2-C3-C4 -172°; C4-C5-C6-O7 -114°; C5-C6-C8-S9 23°; N11-C12-S13-O14 -131°; C12-S13-N16-C17 -57°; hydrogen bond N16-H···O7 2.29 Å | 0.224
5: C1-O2-C3-C4 -167°; C4-C5-C6-O7 93°; C5-C6-C8-S9 37°; N11-C12-S13-O14 -3°; C12-S13-N16-C17 -58°; O2 on C3 equatorial; C6 on C5 equatorial; N22 on C21 equatorial | 0.225